## Computed conformers (gas phase, atoms numbered as in the SMILES, hydrogens last, ±0.1 kcal/mol)

### CSCSSCOc1ccccc1

conformer: shape | ΔE (kcal/mol)
- 1: C1-S2-C3-S4 -76°; S2-C3-S4-S5 161°; C3-S4-S5-C6 -89°; S4-S5-C6-O7 63°; S5-C6-O7-C8 73° | 0.00
- 2: C1-S2-C3-S4 75°; S2-C3-S4-S5 -165°; C3-S4-S5-C6 -83°; S4-S5-C6-O7 65°; S5-C6-O7-C8 71° | 0.13
- 3: C1-S2-C3-S4 -65°; S2-C3-S4-S5 -61°; C3-S4-S5-C6 -85°; S4-S5-C6-O7 66°; S5-C6-O7-C8 69° | 0.27
- 4: C1-S2-C3-S4 -73°; S2-C3-S4-S5 156°; C3-S4-S5-C6 -85°; S4-S5-C6-O7 72°; S5-C6-O7-C8 -172° | 0.82
- 5: C1-S2-C3-S4 -74°; S2-C3-S4-S5 165°; C3-S4-S5-C6 84°; S4-S5-C6-O7 -71°; S5-C6-O7-C8 174° | 1.50

### CSCSSCS

- 1: C1-S2-C3-S4 -65°; S2-C3-S4-S5 -66°; C3-S4-S5-C6 91°; S4-S5-C6-S7 173°; S5-C6-S7-H15 -67° | 0.00
- 2: C1-S2-C3-S4 66°; S2-C3-S4-S5 69°; C3-S4-S5-C6 -90°; S4-S5-C6-S7 -62°; S5-C6-S7-H15 61° | 0.09
- 3: C1-S2-C3-S4 -61°; S2-C3-S4-S5 -66°; C3-S4-S5-C6 89°; S4-S5-C6-S7 57°; S5-C6-S7-H15 60° | 0.19
- 4: C1-S2-C3-S4 -75°; S2-C3-S4-S5 171°; C3-S4-S5-C6 -97°; S4-S5-C6-S7 60°; S5-C6-S7-H15 -72° | 0.62
- 5: C1-S2-C3-S4 64°; S2-C3-S4-S5 60°; C3-S4-S5-C6 92°; S4-S5-C6-S7 -69°; S5-C6-S7-H15 -60° | 0.79

### CSCSSCc1ccc(C)cc1

- 1: C1-S2-C3-S4 -77°; S2-C3-S4-S5 179°; C3-S4-S5-C6 -91°; S4-S5-C6-C7 60°; S5-C6-C7-C8 71° | 0.00
- 2: C1-S2-C3-S4 75°; S2-C3-S4-S5 -168°; C3-S4-S5-C6 -88°; S4-S5-C6-C7 56°; S5-C6-C7-C8 75° | 0.14
- 3: C1-S2-C3-S4 -65°; S2-C3-S4-S5 -61°; C3-S4-S5-C6 -88°; S4-S5-C6-C7 59°; S5-C6-C7-C8 73° | 0.48
- 4: C1-S2-C3-S4 67°; S2-C3-S4-S5 76°; C3-S4-S5-C6 -88°; S4-S5-C6-C7 -49°; S5-C6-C7-C8 118° | 1.05
- 5: C1-S2-C3-S4 66°; S2-C3-S4-S5 -107°; C3-S4-S5-C6 -87°; S4-S5-C6-C7 61°; S5-C6-C7-C8 -101° | 1.25